## Isomers, computed (isolated molecules, 298.15 K, machine-learned potential, ±0.2 kcal/mol)

### C6H11O2P

isomer	ΔH relative to the lowest isomer listed (kcal/mol)
CP(C)/C=C(/O)CC=O	1.7
CP(C)/C=C(\O)CC=O	0.0

### C8H11BrO

isomer	ΔH relative to the lowest isomer listed (kcal/mol)
C=C[C@H](O/C=C/Br)C1CC1	0.9
C=C[C@H](O/C=C\Br)C1CC1	0.0

### C12H17N5O2S2

isomer	ΔH relative to the lowest isomer listed (kcal/mol)
O=C(Nc1nc(S)nnc1CCO)[C@H]1CS[C@@H]2NCC[C@H]21	11.1
O=C(Nc1nc(S)nnc1CCO)[C@H]1CS[C@H]2NCC[C@@H]21	10.1
O=C(Nc1nc(S)nnc1CCO)[C@H]1CS[C@H]2NCC[C@H]21	0.7
O=C(Nc1nc(S)nnc1CCO)[C@H]1CS[C@@H]2NCC[C@@H]21	0.0